Calculated conformers (gas phase, atoms numbered as in the SMILES, hydrogens last, ±0.4 kJ/mol)

**CCc1ccnc(C(=O)O)n1**

| conformer | shape | energy above the lowest (kJ/mol) |
| --- | --- | --- |
| 1 | C1-C2-C3-C4 111°; N6-C7-C8-O9 -180°; C7-C8-O10-H19 0°; hydrogen bond O10-H···N6 1.97 Å | 0.0 |
| 2 | C1-C2-C3-C4 -106°; N6-C7-C8-O9 0°; C7-C8-O10-H19 0°; hydrogen bond O10-H···N11 1.97 Å | 1.7 |
| 3 | C1-C2-C3-C4 -111°; N6-C7-C8-O9 -179°; C7-C8-O10-H19 -180° | 12.2 |
| 4 | C1-C2-C3-C4 110°; N6-C7-C8-O9 -3°; C7-C8-O10-H19 180° | 12.7 |

**CCc1ccnc(CC#N)n1**

| conformer | shape | energy above the lowest (kJ/mol) |
| --- | --- | --- |
| 1 | C1-C2-C3-C4 -108°; N6-C7-C8-C9 90° | 0.0 |
| 2 | C1-C2-C3-C4 108°; N6-C7-C8-C9 99° | 0.3 |
| 3 | C1-C2-C3-C4 108°; N6-C7-C8-C9 92° | 0.3 |

**CCc1ccnc(CC(=O)O)n1**

| conformer | shape | energy above the lowest (kJ/mol) |
| --- | --- | --- |
| 1 | C1-C2-C3-C4 104°; N6-C7-C8-C9 -142°; C7-C8-C9-O10 149°; C8-C9-O11-H22 8°; hydrogen bond O11-H···N12 1.78 Å | 0.0 |
| 2 | C1-C2-C3-C4 108°; N6-C7-C8-C9 -44°; C7-C8-C9-O10 -145°; C8-C9-O11-H22 -8°; hydrogen bond O11-H···N6 1.81 Å | 0.3 |
| 3 | C1-C2-C3-C4 104°; N6-C7-C8-C9 39°; C7-C8-C9-O10 149°; C8-C9-O11-H22 7°; hydrogen bond O11-H···N6 1.79 Å | 0.4 |
| 4 | C1-C2-C3-C4 104°; N6-C7-C8-C9 -97°; C7-C8-C9-O10 1°; C8-C9-O11-H22 -180° | 3.2 |
| 5 | C1-C2-C3-C4 109°; N6-C7-C8-C9 90°; C7-C8-C9-O10 1°; C8-C9-O11-H22 -180° | 3.7 |